Calculated tautomers (gas phase, 298.15 K, ±0.02 eV)

| tautomer A | tautomer B | ΔH (A to B) (eV) | ΔG (A to B) (eV) |
| --- | --- | --- | --- |
| CC(C)(C)C1C=C(O)N(F)C1 | CC(C)(C)C1CC(=O)N(F)C1 | -0.667 | -0.671 |